Distorted molecules: calculated positions (Å) and forces (eV/Å, ±0.009); atoms in the order of the SMILES, hydrogens last

# CCC(=O)/N=C\CC#N

Energy above the relaxed shape: 4.70 eV

atom	x (Å)	y (Å)	z (Å)	Fx (eV/Å)	Fy (eV/Å)	Fz (eV/Å)
C1	-0.71	-1.27	2.37	0.13	3.77	3.34
C2	-0.94	-0.06	1.38	-2.65	-0.99	7.17
C3	-0.80	-0.45	0.13	-0.02	-2.84	-10.47
O4	-0.62	-1.59	-0.32	-0.14	1.55	1.31
N5	-1.01	0.59	-0.95	-19.22	-7.74	20.58
C6	-0.28	0.86	-1.66	19.60	6.29	-18.25
C7	1.14	0.30	-1.77	1.64	0.79	-1.93
C8	2.14	1.41	-2.14	-8.68	-10.22	4.38
N9	2.81	2.17	-2.51	7.29	8.41	-3.85
H10	-0.85	-0.73	3.51	0.90	-1.70	-3.00
H11	-1.51	-1.95	2.38	-0.98	-1.02	-0.51
H12	0.26	-1.79	2.26	-0.58	0.56	0.07
H13	-0.32	0.72	1.56	2.68	2.36	0.75
H14	-1.88	0.52	1.56	0.20	-1.02	-0.26
H15	-0.42	1.57	-2.43	-0.50	0.88	-0.97
H16	1.39	-0.25	-0.91	0.76	-0.15	1.60
H17	1.25	-0.53	-2.52	-0.41	1.06	0.04

Bond to hydrogen, length, relaxed length, force on H away from its neighbour:
C1–H10 1.27 1.09 -3.52
C1–H11 1.05 1.09 1.40
C1–H12 1.11 1.08 -0.78
C2–H13 1.01 1.09 3.59
C2–H14 1.12 1.09 -0.74
C6–H15 1.06 1.09 1.36
C7–H16 1.05 1.08 1.57
C7–H17 1.12 1.09 -0.85

# COc1ccc(/C=C\[C@@H](C=O)CF)cc1

Energy above the relaxed shape: 0.54 eV

atom	x (Å)	y (Å)	z (Å)	Fx (eV/Å)	Fy (eV/Å)	Fz (eV/Å)
C1	1.02	-1.97	4.07	0.02	0.00	0.01
O2	0.58	-2.70	2.94	-0.01	0.06	0.00
C3	0.09	-1.98	1.90	-0.12	-0.80	-0.34
C4	-0.37	-2.72	0.81	0.30	0.25	0.72
C5	-0.89	-2.07	-0.30	-0.58	-1.97	-1.29
C6	-0.98	-0.75	-0.47	2.61	3.60	5.71
C7	-1.49	-0.02	-1.56	-1.12	0.04	-2.07
C8	-0.98	1.03	-2.22	0.07	0.13	0.07
C9	0.32	1.72	-1.93	0.03	-0.05	-0.04
C10	1.20	1.59	-3.16	-0.02	-0.01	0.03
O11	1.62	2.53	-3.79	0.01	0.02	-0.02
C12	0.16	3.18	-1.56	-0.02	0.04	0.00
F13	-0.51	3.27	-0.35	0.00	-0.01	-0.01
C14	-0.49	0.05	0.74	-0.64	-1.73	-1.85
C15	0.02	-0.59	1.87	-0.34	0.62	-0.72
H16	1.36	-2.71	4.79	0.00	0.00	0.00
H17	0.21	-1.39	4.51	0.00	0.01	0.01
H18	1.85	-1.30	3.82	0.01	0.00	0.01
H19	-0.32	-3.80	0.86	-0.01	0.03	-0.03
H20	-1.25	-2.66	-1.13	0.03	-0.45	0.04
H21	-2.41	-0.45	-1.95	-0.12	0.18	-0.27
H22	-1.53	1.40	-3.08	-0.05	0.03	0.09
H23	0.84	1.19	-1.13	0.01	-0.01	0.02
H24	1.42	0.56	-3.47	0.01	0.00	0.00
H25	-0.43	3.71	-2.31	0.01	-0.01	0.02
H26	1.12	3.67	-1.45	-0.01	-0.01	0.00
H27	-0.57	1.13	0.74	-0.07	0.01	-0.10
H28	0.35	0.01	2.71	-0.01	0.05	0.02

Bond to hydrogen, length, relaxed length, force on H away from its neighbour:
C1–H16 1.09 1.09 0.00
C1–H17 1.09 1.09 0.01
C1–H18 1.10 1.10 0.01
C4–H19 1.08 1.08 -0.03
C5–H20 1.08 1.08 0.21
C7–H21 1.09 1.09 0.13
C8–H22 1.09 1.09 -0.04
C9–H23 1.09 1.09 0.02
C10–H24 1.10 1.10 0.00
C12–H25 1.09 1.09 -0.02
C12–H26 1.08 1.08 -0.01
C14–H27 1.08 1.08 0.02
C15–H28 1.08 1.08 0.04